Conformers, computed (isolated molecules, atoms numbered as in the SMILES, hydrogens last, from a machine-learned potential, ±0.1 kcal/mol)

**CC(=O)[C@@H](NC(=O)c1ccccc1)N(C)C**

| conformer | shape | relative energy (kcal/mol) |
| --- | --- | --- |
| 1 | C1-C2-C4-N5 179°; C2-C4-N5-C6 -138°; C4-N5-C6-O7 -9°; N5-C6-C8-C9 18°; C2-C4-N14-C15 168° | 0.00 |
| 2 | C1-C2-C4-N5 175°; C2-C4-N5-C6 -137°; C4-N5-C6-O7 -14°; N5-C6-C8-C9 -26°; C2-C4-N14-C15 170° | 0.33 |
| 3 | C1-C2-C4-N5 174°; C2-C4-N5-C6 -137°; C4-N5-C6-O7 -12°; N5-C6-C8-C9 -10°; C2-C4-N14-C15 -65° | 0.37 |
| 4 | C1-C2-C4-N5 -20°; C2-C4-N5-C6 -68°; C4-N5-C6-O7 12°; N5-C6-C8-C9 159°; C2-C4-N14-C15 -49° | 4.72 |
| 5 | C1-C2-C4-N5 132°; C2-C4-N5-C6 -67°; C4-N5-C6-O7 -9°; N5-C6-C8-C9 -163°; C2-C4-N14-C15 46° | 5.29 |

**COC(=O)NC(=O)Nc1ccccc1**

| conformer | shape | relative energy (kcal/mol) |
| --- | --- | --- |
| 1 | C1-O2-C3-O4 0°; O2-C3-N5-C6 180°; C3-N5-C6-O7 179°; N5-C6-N8-C9 179°; C6-N8-C9-C10 -178°; hydrogen bond N8-H···O4 1.88 Å | 0.00 |
| 2 | C1-O2-C3-O4 0°; O2-C3-N5-C6 1°; C3-N5-C6-O7 179°; N5-C6-N8-C9 180°; C6-N8-C9-C10 -179° | 4.68 |
| 3 | C1-O2-C3-O4 -179°; O2-C3-N5-C6 -179°; C3-N5-C6-O7 179°; N5-C6-N8-C9 178°; C6-N8-C9-C10 -178°; hydrogen bond N8-H···O4 1.84 Å | 7.28 |